**Computed enthalpies of homolysis (gas phase, 298.15 K, ±3 kJ/mol)**

C[Si](C)(C)c1ccc(OC(F)(F)F)o1:

bond: radicals formed; enthalpy of homolysis (kJ/mol)
C-O: C[Si](C)(C)c1ccc([O])o1 + F[C](F)F; 248
C-Si: [CH3] + C[Si](C)c1ccc(OC(F)(F)F)o1; 385
C-H: [CH2][Si](C)(C)c1ccc(OC(F)(F)F)o1 + [H]; 425
C-Si: C[Si](C)C + FC(F)(F)Oc1cc[c]o1; 477
C-O: C[Si](C)(C)c1cc[c]o1 + [O]C(F)(F)F; 480
C-H: C[Si](C)(C)c1[c]cc(OC(F)(F)F)o1 + [H]; 499
C-H: C[Si](C)(C)c1c[c]c(OC(F)(F)F)o1 + [H]; 508
C-F: C[Si](C)(C)c1ccc(O[C](F)F)o1 + [F]; 533

C=CCN(c1ccc(Cl)cn1)C1CCCC2SCNCC21:

C-N: [CH2]C=C + Clc1ccc([N]C2CCCC3SCNCC23)nc1; 247
C-N: C=CC[N]c1ccc(Cl)cn1 + [CH]1CCCC2SCNCC12; 318
C-H: C=C[CH]N(c1ccc(Cl)cn1)C1CCCC2SCNCC21 + [H]; 342
C-C: [CH]=C + [CH2]N(c1ccc(Cl)cn1)C1CCCC2SCNCC21; 383
C-H: C=CCN(c1ccc(Cl)cn1)C1CCCC2S[CH]NCC21 + [H]; 388
C-H: C=CCN(c1ccc(Cl)cn1)C1CCC[C]2SCNCC21 + [H]; 389
N-H: C=CCN(c1ccc(Cl)cn1)C1CCCC2SC[N]CC21 + [H]; 399
C-H: C=CCN([C]1CCCC2SCNCC12)c1ccc(Cl)cn1 + [H]; 404
C-Cl: C=CCN(c1cc[c]cn1)C1CCCC2SCNCC21 + [Cl]; 410
C-N: C=CC[N]C1CCCC2SCNCC12 + Clc1cc[c]nc1; 410
C-H: C=CCN(c1ccc(Cl)cn1)C1CCCC2SCNC[C]21 + [H]; 412
C-H: C=CCN(c1ccc(Cl)cn1)C1[CH]CCC2SCNCC21 + [H]; 414
C-H: C=CCN(c1ccc(Cl)cn1)C1C[CH]CC2SCNCC21 + [H]; 415
C-H: C=CCN(c1ccc(Cl)cn1)C1CCCC2SCN[CH]C21 + [H]; 418
C-H: C=CCN(c1ccc(Cl)cn1)C1CC[CH]C2SCNCC21 + [H]; 418
C-H: C=CCN(c1ccc(Cl)[c]n1)C1CCCC2SCNCC21 + [H]; 451
C-H: C=[C]CN(c1ccc(Cl)cn1)C1CCCC2SCNCC21 + [H]; 454
C-H: [CH]=CCN(c1ccc(Cl)cn1)C1CCCC2SCNCC21 + [H]; 465
C-H: C=CCN(c1[c]cc(Cl)cn1)C1CCCC2SCNCC21 + [H]; 468
C-H: C=CCN(c1c[c]c(Cl)cn1)C1CCCC2SCNCC21 + [H]; 475